Geometry (calculated, gas phase, Å, at the energy minimum)

42
C17H22N2S
H 6.6273 -4.2421 2.4230
H 4.6357 -5.5725 1.7719
H -3.5806 -1.1291 -0.5713
H -3.7508 -1.4593 1.1436
H -4.0317 0.8659 0.8556
H -0.2249 2.0239 -1.9675
C -1.1277 3.7760 -1.4843
C 3.5419 -3.8417 1.1112
H 0.9703 1.2744 0.6858
C 2.5061 -1.7147 0.4184
H -0.2162 -2.2112 -1.4327
C -2.3565 1.3633 -0.3944
S -1.6050 -1.9843 0.4622
C 4.6396 -4.5003 1.6418
C -0.6708 -1.3478 -0.9503
C -3.0068 0.5123 0.7075
H 4.8437 -0.7287 1.2651
H -2.6124 2.8749 -2.7463
C 0.0548 0.7535 0.4055
C -3.1964 2.6076 -0.6958
C 1.5871 -1.0841 -0.0506
C -0.9252 1.8225 -0.0638
C 5.7547 -3.7557 2.0073
H 2.6526 -4.3788 0.8141
C 3.5987 -2.4550 0.9632
H -4.2133 2.3093 -0.9598
H -2.3219 0.7796 -1.3200
H -2.4935 0.6600 1.6602
H -1.0225 2.5164 0.7817
N 5.8300 -2.4281 1.8770
H -1.3779 -0.9187 -1.6564
C 0.4450 -0.3443 -0.5940
H -3.1505 4.3582 -1.9697
C -3.1100 -0.9796 0.4028
H 0.7764 0.1192 -1.5294
C 4.7712 -1.8038 1.3662
N -0.3241 2.6063 -1.1432
H -0.6493 4.2917 -2.3168
H -0.3244 0.2619 1.3016
H -1.0943 4.4523 -0.6257
H -3.2700 3.2087 0.2173
C -2.5785 3.4418 -1.8108
SMILES: C(#C[C@H]1CSCC[C@H]2CCCN[C@@H]2C1)c1cccnc1